**Tautomeric equilibria, computed (isolated molecules, 298.15 K, ±0.03 eV)**

tautomer A: tautomer B | ΔH (A to B) (eV) | ΔG (A to B) (eV) | B at equilibrium (%)
Nc1ccnc(Cc2ccccc2)c1: NC1=CC=NC(=Cc2ccccc2)C1 | 1.067 | 1.061 | <1
Nc1ccnc(Cc2ccccc2)c1: N=c1cc[nH]c(Cc2ccccc2)c1 | 0.637 | 0.636 | <1
Nc1ccnc(Cc2ccccc2)c1: N=C1C=CN=C(Cc2ccccc2)C1 | 1.121 | 1.103 | <1
Nc1ccnc(Cc2ccccc2)c1: NC1=CC(=Cc2ccccc2)NC=C1 | 0.796 | 0.794 | <1
C#Cc1ccc(S)cc1: C#CC1=CCC(=S)C=C1 | 1.102 | 1.107 | <1